Calculated conformers (gas phase, atoms numbered as in the SMILES, hydrogens last, machine-learned potential, ±0.4 kJ/mol)

**CS(=O)(=O)c1cc(S(C)(=O)=O)c(O)o1**

conformer: shape, energy above the lowest (kJ/mol)
- 1: C1-S2-C5-C6 -113°; C6-C7-S8-C9 -74°; C7-C12-O13-H22 3°; hydrogen bond O13-H···O11 1.84 Å, 0.0
- 2: C1-S2-C5-C6 117°; C6-C7-S8-C9 -72°; C7-C12-O13-H22 4°; hydrogen bond O13-H···O11 1.84 Å, 3.0

**CS(=O)(=O)c1oc(N)cc1C(N)=O**

- 1: C1-S2-C5-O6 78°; O6-C7-N8-H17 161°; C9-C10-C11-N12 175°; C10-C11-N12-H20 -5°; hydrogen bond N12-H···O4 1.84 Å, 0.0
- 2: C1-S2-C5-O6 110°; O6-C7-N8-H17 156°; C9-C10-C11-N12 38°; C10-C11-N12-H20 172°, 16.1
- 3: C1-S2-C5-O6 111°; O6-C7-N8-H17 -157°; C9-C10-C11-N12 39°; C10-C11-N12-H20 21°, 16.7

**CSc1cc(C(C)(C)C)c(C(F)(F)F)o1**

- 1: C1-S2-C3-C4 -123°; C4-C5-C6-C7 -109°; C5-C10-C11-F12 -157°, 0.0
- 2: C1-S2-C3-C4 -48°; C4-C5-C6-C7 -101°; C5-C10-C11-F12 -160°, 7.5